## Reaction enthalpies from bond strengths, computed (isolated molecules, 298.15 K, bond dissociation enthalpies in kJ/mol, from a machine-learned potential, ±2 kJ/mol)

CCC(Cl)OC + OO → CCC(Cl)OO + CO
Broken: O-C in CCC(Cl)OC 355, O-O in OO 210
Formed: O-O in CCC(Cl)OO 187, C-O in CO 384
ΔH = 565 - 571 = -6 kJ/mol

Cc1ccc(-c2cc(C=O)no2)cc1 + S → CS + O=Cc1cc(-c2ccccc2)on1
Broken: C-C in Cc1ccc(-c2cc(C=O)no2)cc1 435, S-H in S 380
Formed: C-S in CS 311, C-H in O=Cc1cc(-c2ccccc2)on1 474
ΔH = 815 - 785 = 30 kJ/mol

C=CC1NCCN1 + Cl → C=CC1(Cl)NCCN1 + [H][H]
Broken: C-H in C=CC1NCCN1 305, Cl-H in Cl 431
Formed: C-Cl in C=CC1(Cl)NCCN1 271, H-H in [H][H] 435
ΔH = 736 - 706 = 30 kJ/mol

N#Cc1ccc(C(O)CC(=O)CS)cc1 + CCl → CS + N#Cc1ccc(C(O)CC(=O)CCl)cc1
Broken: S-C in N#Cc1ccc(C(O)CC(=O)CS)cc1 286, C-Cl in CCl 350
Formed: S-C in CS 311, C-Cl in N#Cc1ccc(C(O)CC(=O)CCl)cc1 314
ΔH = 636 - 625 = 11 kJ/mol